**Computed electron affinities of radicals (isolated molecules, 298.15 K, ±0.6 kcal/mol)**

radical	anion	electron affinity (kcal/mol)
CC(C)(C)C1CN([O])CCO1	CC(C)(C)C1CN([O-])CCO1	17.7
COC(O)(Cc1ccc([NH])cc1)C(C)=O	COC(O)(Cc1ccc([NH-])cc1)C(C)=O	43.2
CSN1CC(Cc2ccccc2)[CH]C1=O	CSN1CC(Cc2ccccc2)[CH-]C1=O	44.7
[CH2]C(=O)Nc1cccc(S(=O)(=O)NCC(C)C)c1	[CH2-]C(=O)Nc1cccc(S(=O)(=O)NCC(C)C)c1	54.8
[CH2]C(=O)C(O)(Cc1ccc(N)cc1)OC	[CH2-]C(=O)C(O)(Cc1ccc(N)cc1)OC	57.2
CC1=NC(c2ccccc2)=C[N]1	Cc1nc(-c2ccccc2)c[n-]1	58.8
CC(=O)[N]c1cccc(S(=O)(=O)NCC(C)C)c1	CC(=O)[N-]c1cccc(S(=O)(=O)NCC(C)C)c1	73.8
CC(=O)Nc1cccc(S(=O)(=O)[N]CC(C)C)c1	CC(=O)Nc1cccc(S(=O)(=O)[N-]CC(C)C)c1	74.5